Vibrations, calculated (gas phase, harmonic):

c1cc(C[C@H]2CC[C@H]3CCSC[C@H]32)cnn1, C13H18N2S

Harmonic vibrations (cm^-1): 24, 46, 62, 117, 133, 156, 160, 227, 274, 290, 331, 348, 366, 380, 386, 448, 512, 567, 595, 604, 637, 678, 695, 769, 778, 782, 821, 837, 848, 864, 898, 913, 933, 949, 954, 970, 994, 998, 1009, 1027, 1034, 1061, 1071, 1100, 1117, 1129, 1144, 1146, 1164, 1184, 1204, 1231, 1235, 1250, 1258, 1272, 1283, 1296, 1305, 1316, 1323, 1337, 1350, 1364, 1377, 1388, 1400, 1403, 1412, 1467, 1474, 1482, 1482, 1493, 1499, 1519, 1598, 1636, 3016, 3020, 3028, 3033, 3036, 3043, 3046, 3059, 3061, 3076, 3081, 3089, 3104, 3108, 3110, 3170, 3180, 3198
Zero-point energy: 183.9 kcal/mol
Entropy at 298.15 K (vibrations below 60 cm^-1 counted as 60): 492.7 J/(mol K)
Rotational constants (GHz): 0.855, 0.289, 0.248

c1cc(C[C@H]2CC[C@H]3CCSC[C@@H]32)cnn1, C13H18N2S

Harmonic vibrations (cm^-1): 26, 43, 50, 74, 110, 132, 169, 217, 267, 286, 324, 345, 379, 387, 404, 436, 471, 517, 567, 608, 634, 679, 685, 764, 769, 783, 817, 836, 847, 862, 881, 921, 934, 953, 987, 992, 1002, 1008, 1014, 1042, 1071, 1074, 1084, 1105, 1113, 1124, 1143, 1149, 1170, 1176, 1194, 1230, 1234, 1253, 1265, 1277, 1294, 1297, 1314, 1315, 1320, 1333, 1348, 1350, 1357, 1385, 1399, 1404, 1414, 1469, 1474, 1483, 1484, 1489, 1494, 1514, 1598, 1637, 2977, 2993, 3010, 3022, 3027, 3029, 3038, 3038, 3051, 3071, 3078, 3092, 3094, 3106, 3111, 3167, 3181, 3197
Zero-point energy: 183.5 kcal/mol
Entropy at 298.15 K (vibrations below 60 cm^-1 counted as 60): 501.4 J/(mol K)
Rotational constants (GHz): 1.268, 0.211, 0.194

C[C@H]1CC[C@H]1[Si](C)(C)C, C8H18Si

Harmonic vibrations (cm^-1): 71, 118, 134, 146, 156, 167, 181, 192, 205, 217, 233, 252, 311, 346, 457, 582, 635, 663, 678, 697, 698, 763, 766, 767, 856, 860, 871, 901, 906, 936, 947, 988, 1032, 1063, 1139, 1158, 1213, 1233, 1256, 1262, 1274, 1286, 1287, 1294, 1313, 1382, 1414, 1458, 1460, 1462, 1470, 1471, 1477, 1491, 1502, 1505, 1510, 3019, 3025, 3026, 3027, 3028, 3034, 3048, 3057, 3096, 3099, 3103, 3105, 3106, 3108, 3109, 3115, 3118, 3119
Zero-point energy: 150.8 kcal/mol
Entropy at 298.15 K (vibrations below 60 cm^-1 counted as 60): 454.1 J/(mol K)
Rotational constants (GHz): 1.788, 1.073, 0.898

O=C(O)C[C@H](F)Cc1ccncc1, C9H10FNO2

Harmonic vibrations (cm^-1): 24, 35, 44, 96, 128, 171, 244, 280, 350, 376, 386, 464, 476, 511, 528, 641, 646, 676, 678, 762, 796, 851, 866, 893, 912, 935, 983, 1006, 1008, 1018, 1051, 1094, 1107, 1136, 1177, 1200, 1233, 1239, 1248, 1281, 1301, 1355, 1367, 1379, 1406, 1444, 1448, 1467, 1484, 1533, 1610, 1650, 1810, 3065, 3069, 3086, 3116, 3125, 3170, 3174, 3187, 3204, 3770
Zero-point energy: 114.0 kcal/mol
Entropy at 298.15 K (vibrations below 60 cm^-1 counted as 60): 452.2 J/(mol K)
Rotational constants (GHz): 1.169, 0.569, 0.453

OCCc1nncc2cnc(F)cc12, C9H8FN3O

Harmonic vibrations (cm^-1): 46, 90, 136, 153, 172, 217, 262, 311, 352, 417, 434, 462, 510, 524, 556, 564, 587, 622, 721, 736, 754, 802, 869, 894, 906, 927, 938, 954, 970, 1022, 1064, 1077, 1112, 1198, 1228, 1234, 1260, 1303, 1322, 1364, 1369, 1397, 1407, 1429, 1445, 1450, 1469, 1509, 1518, 1594, 1626, 1665, 3025, 3031, 3069, 3106, 3173, 3176, 3231, 3768
Zero-point energy: 103.7 kcal/mol
Entropy at 298.15 K (vibrations below 60 cm^-1 counted as 60): 434.4 J/(mol K)
Rotational constants (GHz): 1.295, 0.462, 0.348